Isomers, calculated (gas phase, 298.15 K)

C6H8F3NO3S2 (±1 kJ/mol)

isomer: enthalpy above the lowest of these (kJ/mol)
CS[C@@]1([N+](=O)[O-])C[C@H](OC(F)(F)F)CS1: 0
CS[C@@]1([N+](=O)[O-])C[C@@H](OC(F)(F)F)CS1: 1

C5H11BO3Si (±0.8 kJ/mol)

C=CO[C@@H](/C=C/[SiH3])B(O)O: 0
C=CO[C@@H](/C=C\[SiH3])B(O)O: 5

C16H23BrN2OS (±1.3 kJ/mol)

CN([C@@H]1CCC[C@@H]2c3scnc3[C@@H]2C1)[C@H]1CCCO[C@H]1Br: 0
CN([C@@H]1CCC[C@@H]2c3scnc3[C@H]2C1)[C@@H]1CCCO[C@@H]1Br: 12

C8H13NO4 (±1 kJ/mol)

CC(=O)O[C@@H]1C[C@@H](N(C)C)OC1=O: 0
CC(=O)O[C@@H]1C[C@H](N(C)C)OC1=O: 0

C3H6ClNOS (±1.4 kJ/mol)

NC(=O)[C@@H](Cl)CS: 0
NC(=O)CSCCl: 17
O=C(CS)NCCl: 22
C[S@@](=O)C(=N)CCl: 170
CS/C(CCl)=N/O: 221
C[S@@](=O)[C@@H]1N[C@H]1Cl: 241

C6H10FNS (±0.8 kJ/mol)

C=C[C@@H](F)N/C=C\SC: 0
C=C[C@@H](F)N/C=C/SC: 9

C14H25N3OS (±1.2 kJ/mol)

O=C(N[C@@H]1C[C@H]2CCC[C@@H]2CCN1)[C@@H]1CCSCN1: 0
O=C(N[C@@H]1C[C@@H]2CCC[C@@H]2CCN1)[C@@H]1CCSCN1: 6
O=C(N[C@@H]1C[C@@H]2CCC[C@H]2CCN1)[C@H]1CCSCN1: 13
O=C(N[C@@H]1C[C@@H]2CCC[C@H]2CCN1)[C@@H]1CCSCN1: 13

C10H8BrFO2 (±3 kJ/mol)

O=C(/C=C(\O)c1ccc(F)cc1)CBr: 0
O=C(/C=C/c1ccc(F)cc1)OCBr: 22
O=C(CBr)C(=O)Cc1ccc(F)cc1: 34
O=C(/C=C\[C@@H](O)Br)c1ccc(F)cc1: 55